## Electron affinities of radicals, calculated (gas phase, 298.15 K, from a machine-learned potential, ±2 kJ/mol)

radical	anion	electron affinity (kJ/mol)
CP(C)CN(C=O)C[CH]C(=O)O	CP(C)CN(C=O)C[CH-]C(=O)O	240.1
CP(C)CN(C=O)CCC([O])=O	CP(C)CN(C=O)CCC(=O)[O-]	362.9